## Bond strengths, computed (gas phase, 298.15 K, machine-learned potential, ±2 kJ/mol)

### C=CCN(C)C(=O)CN

| bond | radicals formed | bond dissociation enthalpy (kJ/mol) |
| --- | --- | --- |
| C-H | [CH]=CCN(C)C(=O)CN + hydrogen atom ([H]) | 469 |
| C-H | C=[C]CN(C)C(=O)CN + hydrogen atom ([H]) | 456 |
| N-H | C=CCN(C)C(=O)C[NH] + hydrogen atom ([H]) | 417 |
| C-H | [CH2]N(CC=C)C(=O)CN + hydrogen atom ([H]) | 389 |
| C-C | vinyl radical ([CH]=C) + [CH2]N(C)C(=O)CN | 388 |
| C-N | C=CC[N]C + NC[C]=O | 381 |
| C-N | C=CC[N]C(=O)CN + methyl radical ([CH3]) | 375 |
| C-N | [CH2]C(=O)N(C)CC=C + amino radical ([NH2]) | 348 |
| C-H | C=C[CH]N(C)C(=O)CN + hydrogen atom ([H]) | 346 |
| C-H | C=CCN(C)C(=O)[CH]N + hydrogen atom ([H]) | 341 |
| C-C | C=CCN(C)[C]=O + [CH2]N | 331 |
| C-N | allyl radical ([CH2]C=C) + C[N]C(=O)CN | 315 |

### CCNS(=O)(=O)CO

| bond | radicals formed | bond dissociation enthalpy (kJ/mol) |
| --- | --- | --- |
| O-H | CCNS(=O)(=O)C[O] + hydrogen atom ([H]) | 456 |
| C-H | [CH2]CNS(=O)(=O)CO + hydrogen atom ([H]) | 428 |
| N-H | CC[N]S(=O)(=O)CO + hydrogen atom ([H]) | 425 |
| C-O | [CH2]S(=O)(=O)NCC + hydroxyl radical ([OH]) | 403 |
| C-H | C[CH]NS(=O)(=O)CO + hydrogen atom ([H]) | 394 |
| C-H | CCNS(=O)(=O)[CH]O + hydrogen atom ([H]) | 394 |
| C-N | ethyl radical ([CH2]C) + [NH]S(=O)(=O)CO | 378 |
| C-C | methyl radical ([CH3]) + [CH2]NS(=O)(=O)CO | 358 |
| N-S | CC[NH] + O=[S](=O)CO | 313 |
| C-S | CCN[S](=O)=O + [CH2]O | 296 |